Relaxed molecules: calculated positions (Å); atoms in the order of the SMILES, hydrogens last

## CO[C@H]1CC(=O)N([N+](=O)[O-])C1

Bonds of each atom but hydrogen, with their lengths:
C1: O2 1.414, H12 1.085, H13 1.092, H14 1.093
O2: C1 1.414, C3 1.408
C3: O2 1.408, C4 1.519, C11 1.534, H15 1.093
C4: C3 1.519, C5 1.517, H16 1.090, H17 1.086
C5: C4 1.517, O6 1.195, N7 1.413
O6: C5 1.195
N7: C5 1.413, N8 1.389, C11 1.455
N8: N7 1.389, O9 1.222, O10 1.208
O9: N8 1.222
O10: N8 1.208
C11: C3 1.534, N7 1.455, H18 1.090, H19 1.085

Double bonds: C5=O6, N8=O9

Positions:
C1 -1.462 -1.000 1.986
O2 -1.327 -0.801 0.593
C3 -0.006 -0.964 0.135
C4 -0.064 -1.013 -1.382
C5 0.063 0.426 -1.844
O6 -0.148 0.869 -2.934
N7 0.529 1.126 -0.709
N8 1.004 2.431 -0.729
O9 1.702 2.738 0.226
O10 0.678 3.133 -1.656
C11 0.850 0.275 0.427
H12 -2.514 -0.875 2.221
H13 -0.885 -0.273 2.562
H14 -1.144 -2.008 2.266
H15 0.440 -1.860 0.573
H16 0.780 -1.564 -1.798
H17 -0.988 -1.451 -1.747
H18 1.915 0.043 0.453
H19 0.575 0.766 1.355

## C#CC[C@H](N)S

Bonds of each atom but hydrogen, with their lengths:
C1: C2 1.205, H7 1.062
C2: C1 1.205, C3 1.462
C3: C2 1.462, C4 1.530, H8 1.091, H9 1.088
C4: C3 1.530, N5 1.442, S6 1.839, H10 1.089
N5: C4 1.442, H11 1.010, H12 1.014
S6: C4 1.839, H13 1.340

Triple bond: C1#C2

Positions:
C1 -0.933 -2.232 0.044
C2 -1.009 -1.031 0.108
C3 -1.042 0.429 0.172
C4 0.356 1.040 0.052
N5 0.919 0.703 -1.232
S6 1.394 0.642 1.517
H7 -0.889 -3.292 -0.009
H8 -1.649 0.807 -0.652
H9 -1.496 0.743 1.110
H10 0.257 2.123 0.115
H11 1.862 1.057 -1.305
H12 0.969 -0.305 -1.329
H13 1.264 -0.687 1.408

## O=C(/C=C\S)OCc1ccc([N+](=O)[O-])cc1

Bonds of each atom but hydrogen, with their lengths:
O1: C2 1.216
C2: O1 1.216, C3 1.461, O6 1.347
C3: C2 1.461, C4 1.346, H17 1.078
C4: C3 1.346, S5 1.729, H18 1.083
S5: C4 1.729, H19 1.341
O6: C2 1.347, C7 1.441
C7: O6 1.441, C8 1.501, H20 1.088, H21 1.086
C8: C7 1.501, C9 1.394, C16 1.395
C9: C8 1.394, C10 1.388, H22 1.081
C10: C9 1.388, C11 1.387, H23 1.078
C11: C10 1.387, N12 1.471, C15 1.384
N12: C11 1.471, O13 1.221, O14 1.223
O13: N12 1.221
O14: N12 1.223
C15: C11 1.384, C16 1.389, H24 1.079
C16: C8 1.395, C15 1.389, H25 1.080

Double bonds: O1=C2, C3=C4, N12=O13
Aromatic bonds: C8:C9, C8:C16, C9:C10, C10:C11, C11:C15, C15:C16

Positions:
O1 1.182 -1.174 -1.814
C2 0.723 -2.000 -1.049
C3 1.430 -3.142 -0.473
C4 2.717 -3.451 -0.717
S5 3.887 -2.665 -1.718
O6 -0.553 -1.967 -0.620
C7 -1.346 -0.867 -1.107
C8 -1.161 0.354 -0.253
C9 -1.892 0.489 0.926
C10 -1.728 1.600 1.742
C11 -0.818 2.570 1.349
N12 -0.638 3.755 2.201
O13 0.166 4.598 1.835
O14 -1.306 3.823 3.223
C15 -0.076 2.468 0.185
C16 -0.253 1.348 -0.617
H17 0.861 -3.770 0.194
H18 3.128 -4.325 -0.227
H19 3.069 -1.688 -2.137
H20 -1.081 -0.666 -2.143
H21 -2.369 -1.226 -1.048
H22 -2.599 -0.278 1.209
H23 -2.285 1.727 2.656
H24 0.620 3.250 -0.076
H25 0.324 1.234 -1.523